Tautomeric equilibria, computed (gas phase, 298.15 K, machine-learned potential, ±1.5 kJ/mol):

tautomer A,tautomer B,ΔH (A to B) (kJ/mol),ΔG (A to B) (kJ/mol)
C=C(O)NC1CC1,CC(=O)NC1CC1,-93.0,-97.7
CC(O)=NC1CC1,CC(=O)NC1CC1,-45.7,-47.3
C=CCC(O)CC(=N)O,C=CCC(O)CC(N)=O,-57.9,-63.4
C=CCC(O)C=C(N)O,C=CCC(O)CC(N)=O,-100.7,-104.3
OC(=CBr)NCBr,O=C(CBr)NCBr,-85.4,-87.2
OC(CBr)=NCBr,O=C(CBr)NCBr,-60.6,-62.9
COCC1=C(O)NC1,COCC1CNC1=O,-127.7,-126.9
COCC1CN=C1O,COCC1CNC1=O,-67.9,-68.3
CC(C)c1csc(=N)[nH]1,CC(C)c1csc(N)n1,-37.0,-37.0
CS(=O)c1c[nH]cn1,CS(=O)c1cnc[nH]1,4.9,4.6
O=NCCCF,ON=CCCF,-63.2,-62.5
NC(O)=CC#CCCO,NC(=O)CC#CCCO,-67.6,-67.0
N=C(O)CC#CCCO,NC(=O)CC#CCCO,-51.5,-51.0